Conformers (computed, gas phase, atoms numbered as in the SMILES, hydrogens last, from a machine-learned potential, ±0.004 eV):

[N-]=[N+]=CC(=O)C[SiH3]

conformer: shape | energy above the lowest (eV)
1: N2-C3-C4-O5 -179°; C3-C4-C6-Si7 -84° | 0.000
2: N2-C3-C4-O5 -180°; C3-C4-C6-Si7 -180° | 0.025

CC(=O)OCC(=O)Cl

1: C1-C2-O4-C5 175°; C2-O4-C5-C6 -76°; O4-C5-C6-O7 0° | 0.000
2: C1-C2-O4-C5 179°; C2-O4-C5-C6 -67°; O4-C5-C6-O7 160° | 0.062
3: C1-C2-O4-C5 180°; C2-O4-C5-C6 180°; O4-C5-C6-O7 1° | 0.085

CC(C)CC(=O)Cl

1: C1-C2-C4-C5 -69°; C2-C4-C5-O6 -8° | 0.000
2: C1-C2-C4-C5 -180°; C2-C4-C5-O6 -113° | 0.004
3: C1-C2-C4-C5 63°; C2-C4-C5-O6 0° | 0.043
4: C1-C2-C4-C5 -61°; C2-C4-C5-O6 -79° | 0.073

C[Si](C)(C)CC(=O)Cl

1: C1-Si2-C5-C6 -178°; Si2-C5-C6-O7 -85° | 0.000
2: C1-Si2-C5-C6 -60°; Si2-C5-C6-O7 0° | 0.107